Computed electron affinities of radicals (isolated molecules, 298.15 K, ±2 kJ/mol)

radical: anion; electron affinity (kJ/mol)
- N=C(C[N+](=O)[O-])O[CH]C=O: N=C(C[N+](=O)[O-])O[CH-]C=O; 239.4
- C=CC(C)[N]C=CC(=O)O: C=CC(C)[N-]C=CC(=O)O; 232.3
- C=CC(C)NC=CC([O])=O: C=CC(C)NC=CC(=O)[O-]; 324.9
- C=CCCC(C)OC(=O)[CH]C=O: C=CCCC(C)OC(=O)[CH-]C=O; 277.6
- COC(=O)c1nc([N]C(C)=O)cs1: COC(=O)c1nc([N-]C(C)=O)cs1; 294.6
- [CH2]C(=O)Nc1csc(C(=O)OC)n1: [CH2-]C(=O)Nc1csc(C(=O)OC)n1; 203.5
- N#Cc1cc([S])cc(Br)n1: N#Cc1cc([S-])cc(Br)n1; 356.1
- CCc1cccc(C[CH]C(=O)O)c1: CCc1cccc(C[CH-]C(=O)O)c1; 183.7
- CCc1cccc(CCC([O])=O)c1: CCc1cccc(CCC(=O)[O-])c1; 341.0
- [O]COCCc1ccccc1: [O-]COCCc1ccccc1; 241.0
- O=C([CH]Cl)OCS: O=C([CH-]Cl)OCS; 214.6
- O=C(CCl)OC[S]: O=C(CCl)OC[S-]; 260.4